Conformers of Cc1ccc2c(c1)[C@H](C)C[C@H](O)O2, calculated (isolated molecules, atoms numbered as in the SMILES, hydrogens last, from a machine-learned potential, ±0.1 kcal/mol)

conformer: shape, relative energy (kcal/mol)
1: C10-C11-O12-H27 -178°, 0.00
2: C10-C11-O12-H27 -176°, 0.65
3: C10-C11-O12-H27 -65°, 2.49